## Conformers (calculated, gas phase, atoms numbered as in the SMILES, hydrogens last, from a machine-learned potential, ±0.004 eV)

### CP(C)/N=C\C=C/C1CCC1

conformer: shape | energy above the lowest (eV)
1: C1-P2-N4-C5 175°; N4-C5-C6-C7 -171°; C6-C7-C8-C9 129° | 0.000
2: C1-P2-N4-C5 -175°; N4-C5-C6-C7 171°; C6-C7-C8-C9 -130° | 0.044

### CP(C)/N=C/C=C/C=O

1: C1-P2-N4-C5 -133°; N4-C5-C6-C7 -178°; C6-C7-C8-O9 -180° | 0.000
2: C1-P2-N4-C5 130°; N4-C5-C6-C7 180°; C6-C7-C8-O9 180° | 0.045
3: C1-P2-N4-C5 130°; N4-C5-C6-C7 180°; C6-C7-C8-O9 0° | 0.137
4: C1-P2-N4-C5 130°; N4-C5-C6-C7 0°; C6-C7-C8-O9 -180° | 0.146
5: C1-P2-N4-C5 130°; N4-C5-C6-C7 0°; C6-C7-C8-O9 0° | 0.213

### CP(C)/N=C/C=C\C=O

1: C1-P2-N4-C5 -30°; N4-C5-C6-C7 -178°; C6-C7-C8-O9 1° | 0.000
2: C1-P2-N4-C5 130°; N4-C5-C6-C7 180°; C6-C7-C8-O9 -180° | 0.032
3: C1-P2-N4-C5 135°; N4-C5-C6-C7 29°; C6-C7-C8-O9 -173° | 0.117